# Computed conformers (gas phase, atoms numbered as in the SMILES, hydrogens last, machine-learned potential, ±0.4 kJ/mol)

## C#CON[C@H]1CC[C@]2(NO)OCC[C@H]2C1

conformer: shape | relative energy (kJ/mol)
1: C2-O3-N4-C5 118°; O3-N4-C5-C6 166°; C7-C8-N9-O10 -72°; C8-N9-O10-H24 -42°; N4 on C5 equatorial; N9 on C8 axial; O11 on C8 equatorial; C13 on C14 equatorial; hydrogen bond O10-H···O11 2.12 Å | 0.0
2: C2-O3-N4-C5 -98°; O3-N4-C5-C6 -180°; C7-C8-N9-O10 -71°; C8-N9-O10-H24 -42°; N4 on C5 equatorial; N9 on C8 axial; O11 on C8 equatorial; C13 on C14 equatorial; hydrogen bond O10-H···O11 2.13 Å | 0.7
3: C2-O3-N4-C5 -120°; O3-N4-C5-C6 73°; C7-C8-N9-O10 -71°; C8-N9-O10-H24 -42°; N4 on C5 equatorial; N9 on C8 axial; O11 on C8 equatorial; C13 on C14 equatorial; hydrogen bond O10-H···O11 2.14 Å | 2.8
4: C2-O3-N4-C5 120°; O3-N4-C5-C6 165°; C7-C8-N9-O10 -66°; C8-N9-O10-H24 128°; N4 on C5 equatorial; N9 on C8 axial; O11 on C8 equatorial; C13 on C14 equatorial | 5.4
5: C2-O3-N4-C5 125°; O3-N4-C5-C6 57°; C7-C8-N9-O10 -175°; C8-N9-O10-H24 -130°; N4 on C5 equatorial; N9 on C8 axial; O11 on C8 equatorial; C13 on C14 equatorial | 5.8

## C#CON[C@H]1CC[C@]2(NO)OCC[C@@H]2C1

1: C2-O3-N4-C5 -95°; O3-N4-C5-C6 180°; C7-C8-N9-O10 -171°; C8-N9-O10-H24 48°; N4 on C5 equatorial; N9 on C8 axial; O11 on C8 equatorial; C13 on C14 axial; hydrogen bond O10-H···O11 2.16 Å | 0.0
2: C2-O3-N4-C5 -96°; O3-N4-C5-C6 -179°; C7-C8-N9-O10 -66°; C8-N9-O10-H24 -49°; N4 on C5 equatorial; N9 on C8 axial; O11 on C8 equatorial; C13 on C14 axial; hydrogen bond O10-H···O11 2.21 Å | 4.9
3: C2-O3-N4-C5 -120°; O3-N4-C5-C6 74°; C7-C8-N9-O10 -66°; C8-N9-O10-H24 -49°; N4 on C5 equatorial; N9 on C8 axial; O11 on C8 equatorial; C13 on C14 axial; hydrogen bond O10-H···O11 2.20 Å | 5.6
4: C2-O3-N4-C5 121°; O3-N4-C5-C6 172°; C7-C8-N9-O10 -172°; C8-N9-O10-H24 -129° | 5.7
5: C2-O3-N4-C5 -122°; O3-N4-C5-C6 74°; C7-C8-N9-O10 -59°; C8-N9-O10-H24 126°; N4 on C5 equatorial; N9 on C8 axial; O11 on C8 equatorial; C13 on C14 axial | 7.7

## C#CON[C@H]1CC[C@@]2(NO)OCC[C@H]2C1

1: C2-O3-N4-C5 123°; O3-N4-C5-C6 167°; C7-C8-N9-O10 -55°; C8-N9-O10-H24 -127°; N4 on C5 equatorial; N9 on C8 equatorial; O11 on C8 axial; C13 on C14 equatorial | 0.0
2: C2-O3-N4-C5 103°; O3-N4-C5-C6 58°; C7-C8-N9-O10 -54°; C8-N9-O10-H24 -128°; N4 on C5 equatorial; N9 on C8 equatorial; O11 on C8 axial; C13 on C14 equatorial | 3.2
3: C2-O3-N4-C5 119°; O3-N4-C5-C6 -70°; C7-C8-N9-O10 -55°; C8-N9-O10-H24 -128°; N4 on C5 equatorial; N9 on C8 equatorial; O11 on C8 axial; C13 on C14 equatorial | 5.2
4: C2-O3-N4-C5 100°; O3-N4-C5-C6 59°; C7-C8-N9-O10 68°; C8-N9-O10-H24 43°; N4 on C5 equatorial; N9 on C8 equatorial; O11 on C8 axial; C13 on C14 equatorial; hydrogen bond O10-H···O11 2.14 Å | 8.8
5: C2-O3-N4-C5 -122°; O3-N4-C5-C6 -177°; C7-C8-N9-O10 169°; C8-N9-O10-H24 128°; N4 on C5 equatorial; N9 on C8 equatorial; O11 on C8 axial; C13 on C14 equatorial | 8.9